## Geometry and vibrations (computed, gas phase, Å, at the energy minimum)

### O=C(O)[C@@H]1C[C@@]1(CO)C(=O)NC1CCCCCCC1, C14H23NO4

42
O=C(O)[C@@H]1C[C@@]1(CO)C(=O)NC1CCCCCCC1
O 2.52 -1.39 3.66
C 2.81 -2.07 2.70
O 3.05 -3.39 2.82
C 2.92 -1.63 1.30
C 4.04 -0.71 0.86
C 2.63 -0.20 0.88
C 2.29 0.86 1.90
O 0.98 0.74 2.43
C 1.93 -0.14 -0.45
O 2.40 -0.68 -1.45
N 0.76 0.53 -0.45
C -0.09 0.60 -1.63
C -0.85 -0.72 -1.83
C -1.81 -1.12 -0.70
C -3.29 -0.84 -0.98
C -3.63 0.52 -1.60
C -3.35 1.75 -0.75
C -1.89 2.02 -0.38
C -0.91 1.89 -1.56
H 2.96 -3.60 3.75
H 2.66 -2.38 0.57
H 4.47 -0.92 -0.10
H 4.69 -0.33 1.63
H 3.02 0.85 2.71
H 2.34 1.84 1.42
H 1.02 0.02 3.06
H 0.39 0.78 0.46
H 0.60 0.70 -2.47
H -1.37 -0.68 -2.78
H -0.08 -1.48 -1.94
H -1.50 -0.65 0.23
H -1.71 -2.19 -0.52
H -3.86 -0.96 -0.06
H -3.65 -1.61 -1.67
H -3.10 0.61 -2.56
H -4.69 0.51 -1.85
H -3.73 2.62 -1.29
H -3.94 1.69 0.17
H -1.84 3.03 0.01
H -1.59 1.38 0.44
H -1.44 2.02 -2.50
H -0.18 2.71 -1.50

Harmonic vibrations (cm^-1): 17, 29, 31, 63, 68, 117, 133, 140, 158, 181, 199, 224, 249, 254, 274, 299, 303, 329, 351, 371, 403, 431, 446, 475, 490, 524, 532, 609, 626, 627, 668, 703, 736, 763, 770, 792, 798, 816, 827, 830, 837, 893, 920, 926, 955, 966, 981, 983, 997, 1012, 1034, 1064, 1074, 1075, 1089, 1106, 1118, 1142, 1146, 1166, 1175, 1180, 1203, 1204, 1252, 1257, 1267, 1286, 1297, 1315, 1321, 1334, 1347, 1354, 1370, 1378, 1392, 1398, 1400, 1403, 1412, 1415, 1419, 1427, 1454, 1484, 1485, 1492, 1494, 1495, 1499, 1504, 1513, 1527, 1583, 1726, 1786, 3016, 3018, 3032, 3037, 3038, 3043, 3051, 3055, 3056, 3065, 3071, 3073, 3079, 3083, 3088, 3095, 3117, 3150, 3196, 3256, 3563, 3765, 3782
Zero-point energy: 231.2 kcal/mol
Entropy at 298.15 K (vibrations below 60 cm^-1 counted as 60): 581.7 J/(mol K)
Rotational constants (GHz): 0.668, 0.197, 0.193

### O=C(O)[C@@H]1C[C@]1(CO)C(=O)NC1CCCCCCC1, C14H23NO4

42
O=C(O)[C@@H]1C[C@]1(CO)C(=O)NC1CCCCCCC1
O 0.72 2.83 1.48
C 0.58 3.59 0.55
O 1.58 4.37 0.12
C -0.65 3.81 -0.23
C -1.97 3.34 0.32
C -1.45 2.69 -0.92
C -2.06 3.14 -2.23
O -3.25 2.44 -2.52
C -1.06 1.23 -0.95
O -1.30 0.58 -1.96
N -0.53 0.67 0.15
C -0.14 -0.74 0.18
C -0.09 -1.16 1.65
C -0.46 -2.61 1.97
C 0.29 -3.69 1.21
C 1.80 -3.45 1.11
C 2.29 -3.24 -0.33
C 1.46 -2.29 -1.19
C 1.17 -0.90 -0.61
H 2.35 4.17 0.67
H -0.64 4.73 -0.79
H -1.92 2.77 1.24
H -2.82 4.00 0.22
H -2.33 4.19 -2.16
H -1.33 3.02 -3.03
H -2.97 1.52 -2.63
H -0.22 1.27 0.91
H -0.93 -1.28 -0.34
H 0.89 -0.91 2.06
H -0.80 -0.53 2.20
H -0.31 -2.75 3.04
H -1.54 -2.74 1.80
H -0.13 -3.79 0.21
H 0.09 -4.65 1.70
H 2.08 -2.58 1.70
H 2.35 -4.29 1.54
H 2.32 -4.21 -0.84
H 3.32 -2.88 -0.30
H 0.51 -2.76 -1.46
H 1.99 -2.16 -2.13
H 2.01 -0.56 0.02
H 1.10 -0.21 -1.45

Harmonic vibrations (cm^-1): 19, 31, 45, 64, 78, 94, 104, 123, 154, 172, 183, 214, 244, 264, 292, 299, 318, 347, 353, 370, 404, 428, 448, 463, 503, 515, 520, 592, 613, 628, 643, 660, 714, 738, 755, 801, 802, 825, 842, 850, 888, 896, 904, 941, 955, 976, 989, 995, 996, 1028, 1049, 1061, 1082, 1103, 1108, 1120, 1125, 1136, 1146, 1152, 1162, 1179, 1206, 1211, 1246, 1254, 1259, 1284, 1296, 1316, 1322, 1335, 1345, 1349, 1364, 1385, 1389, 1390, 1393, 1401, 1405, 1405, 1426, 1451, 1463, 1480, 1488, 1492, 1494, 1496, 1501, 1508, 1520, 1524, 1600, 1690, 1784, 3017, 3020, 3023, 3029, 3031, 3036, 3046, 3050, 3053, 3058, 3062, 3072, 3076, 3087, 3090, 3091, 3093, 3146, 3193, 3242, 3542, 3752, 3766
Zero-point energy: 230.9 kcal/mol
Entropy at 298.15 K (vibrations below 60 cm^-1 counted as 60): 586.6 J/(mol K)
Rotational constants (GHz): 0.586, 0.205, 0.183